Calculated conformers (isolated molecules, atoms numbered as in the SMILES, hydrogens last, ±0.004 eV):

CC(=O)c1nnc(S(=O)(=O)NC#C[C@H]2CC[C@@H]3CCC[C@@H]32)o1

conformer,shape,energy above the lowest (eV)
1,C1-C2-C4-N5 -6°; N6-C7-S8-O9 164°; C7-S8-N11-C12 -57°,0.000
2,C1-C2-C4-N5 1°; N6-C7-S8-O9 -82°; C7-S8-N11-C12 67°,0.046
3,C1-C2-C4-N5 -3°; N6-C7-S8-O9 -147°; C7-S8-N11-C12 -67°,0.049
4,C1-C2-C4-N5 1°; N6-C7-S8-O9 45°; C7-S8-N11-C12 -54°,0.059
5,C1-C2-C4-N5 -178°; N6-C7-S8-O9 -83°; C7-S8-N11-C12 64°,0.157

CC(=O)c1nnc(S(=O)(=O)Nc2cocn2)n1C(F)(F)F

conformer,shape,energy above the lowest (eV)
1,C1-C2-C4-N5 -17°; N6-C7-S8-O9 101°; C7-S8-N11-C12 -69°; S8-N11-C12-C13 -33°; C7-N17-C18-F19 130°,0.000
2,C1-C2-C4-N5 -14°; N6-C7-S8-O9 -124°; C7-S8-N11-C12 -70°; S8-N11-C12-C13 -31°; C7-N17-C18-F19 10°,0.000
3,C1-C2-C4-N5 -11°; N6-C7-S8-O9 -122°; C7-S8-N11-C12 -70°; S8-N11-C12-C13 -32°; C7-N17-C18-F19 126°,0.002
4,C1-C2-C4-N5 -22°; N6-C7-S8-O9 -140°; C7-S8-N11-C12 -63°; S8-N11-C12-C13 -33°; C7-N17-C18-F19 -101°,0.086
5,C1-C2-C4-N5 -24°; N6-C7-S8-O9 -140°; C7-S8-N11-C12 -61°; S8-N11-C12-C13 -33°; C7-N17-C18-F19 -101°,0.086

CC(=O)c1nnc([N+](=O)[O-])[nH]1

conformer,shape,energy above the lowest (eV)
1,C1-C2-C4-N5 0°; N6-C7-N8-O9 1°,0.000
2,C1-C2-C4-N5 180°; N6-C7-N8-O9 0°,0.336

CC(=O)c1nnc2c(n1)CCCS2

conformer,shape,energy above the lowest (eV)
1,C1-C2-C4-N5 -1°,0.000
2,C1-C2-C4-N5 -177°,0.078

CC(=O)c1nnc2nc(OC(=O)n3ncnn3)[nH]c2c1C(C)C

conformer,shape,energy above the lowest (eV)
1,C1-C2-C4-N5 -20°; N8-C9-O10-C11 176°; C9-O10-C11-O12 0°; O10-C11-N13-N14 -1°; C19-C20-C21-C22 -88°; hydrogen bond N18-H···O12 2.04 Å,0.000
2,C1-C2-C4-N5 -26°; N8-C9-O10-C11 -179°; C9-O10-C11-O12 0°; O10-C11-N13-N14 0°; C19-C20-C21-C22 -75°; hydrogen bond N18-H···O12 2.03 Å,0.004
3,C1-C2-C4-N5 -24°; N8-C9-O10-C11 -178°; C9-O10-C11-O12 0°; O10-C11-N13-N14 -180°; C19-C20-C21-C22 -83°; hydrogen bond N18-H···O12 2.03 Å,0.004
4,C1-C2-C4-N5 -25°; N8-C9-O10-C11 -179°; C9-O10-C11-O12 0°; O10-C11-N13-N14 0°; C19-C20-C21-C22 -101°; hydrogen bond N18-H···O12 2.04 Å,0.081
5,C1-C2-C4-N5 20°; N8-C9-O10-C11 -67°; C9-O10-C11-O12 -13°; O10-C11-N13-N14 178°; C19-C20-C21-C22 -36°,0.088

CC(=O)c1nncc(S/C(=C\S(N)(=O)=O)NN)n1

conformer,shape,energy above the lowest (eV)
1,C1-C2-C4-N5 -10°; C7-C8-S9-C10 163°; C8-S9-C10-C11 -96°; C10-C11-S12-N13 -65°; C11-S12-N13-H24 -103°,0.000
2,C1-C2-C4-N5 -2°; C7-C8-S9-C10 166°; C8-S9-C10-C11 -89°; C10-C11-S12-N13 -67°; C11-S12-N13-H24 -62°,0.012
3,C1-C2-C4-N5 5°; C7-C8-S9-C10 -173°; C8-S9-C10-C11 144°; C10-C11-S12-N13 -73°; C11-S12-N13-H24 136°; hydrogen bond N16-H···N18 1.92 Å,0.038
4,C1-C2-C4-N5 8°; C7-C8-S9-C10 -155°; C8-S9-C10-C11 84°; C10-C11-S12-N13 -174°; C11-S12-N13-H24 114°; hydrogen bond N17-H···N18 2.29 Å,0.123
5,C1-C2-C4-N5 -8°; C7-C8-S9-C10 -52°; C8-S9-C10-C11 -59°; C10-C11-S12-N13 -42°; C11-S12-N13-H24 -117°,0.214